Calculated tautomers (gas phase, 298.15 K, ±0.5 kcal/mol)

tautomer A,tautomer B,ΔH (A to B) (kcal/mol),ΔG (A to B) (kcal/mol),B at equilibrium (%)
C=CC1CC1=C(O)O,C=CC1CC1C(=O)O,-37.5,-36.6,>99
C=CC1CC1=C(O)OC,C=CC1CC1C(=O)OC,-38.0,-37.5,>99
C=CC1CC1C(=N)O,C=CC1CC1C(N)=O,-14.6,-15.3,>99
C=CC1CC1=C(N)O,C=CC1CC1C(N)=O,-35.3,-35.2,>99
C=CC1CC1=CO,C=CC1CC1C=O,-19.8,-19.6,>99
CC(O)=C1CC1Oc1ccccc1,CC(=O)C1CC1Oc1ccccc1,-22.9,-23.2,>99
C=C(O)C1CC1Oc1ccccc1,CC(=O)C1CC1Oc1ccccc1,-14.3,-14.9,>99
C=C(O)C1CC1S,CC(=O)C1CC1S,-14.5,-15.7,>99
CC(O)=C1CC1S,CC(=O)C1CC1S,-22.3,-22.1,>99
CC(O)=C1CC1c1ccccc1,CC(=O)C1CC1c1ccccc1,-22.2,-22.1,>99
C=C(O)C1CC1c1ccccc1,CC(=O)C1CC1c1ccccc1,-15.2,-15.6,>99
C=C(O)OC1CC1C=C(C)O,CC(=O)CC1CC1OC(C)=O,-35.0,-35.7,>99
CC(=O)OC1CC1C=C(C)O,CC(=O)CC1CC1OC(C)=O,-5.2,-5.3,>99
C=C(O)OC1CC1CC(C)=O,CC(=O)CC1CC1OC(C)=O,-25.2,-25.9,>99
C=C(O)CC1CC1OC(=C)O,CC(=O)CC1CC1OC(C)=O,-37.5,-37.5,>99